Distorted molecules, computed positions (Å) and forces (eV/Å, ±0.009). Atoms in the order of the SMILES, hydrogens last

**CC#C[C@H]1CC[C@@H](C#CC)C1=O**

Energy above the relaxed shape: 9.994 eV

atom x y z Fx Fy Fz
C1 -0.713 -1.781 3.303 -1.638 -0.959 6.606
C2 -1.393 -1.293 2.150 4.596 -4.542 11.190
C3 -1.601 -0.934 1.123 -3.256 3.043 -10.392
C4 -2.015 -0.526 -0.126 3.063 3.255 -3.358
C5 -2.295 0.998 -0.246 5.897 -2.671 -6.428
C6 -0.751 1.492 -0.516 -2.571 5.983 9.960
C7 -0.061 0.699 -1.328 1.202 -6.884 -6.950
C8 1.328 0.410 -1.433 -16.986 -2.382 -0.191
C9 2.356 0.725 -1.332 21.288 3.466 2.387
C10 3.830 0.626 -1.170 1.443 -4.859 -6.329
C11 -0.704 -0.659 -1.257 1.014 -7.654 -1.097
O12 -0.211 -1.895 -1.852 -3.360 7.946 3.731
H13 -0.098 -2.792 3.428 -1.097 2.421 -1.305
H14 -1.718 -2.122 4.070 2.786 0.929 -1.702
H15 -0.211 -0.901 4.006 -1.088 -2.292 -2.104
H16 -2.662 -0.991 -0.731 -2.997 -2.640 -0.912
H17 -2.603 1.179 -1.304 -1.032 -0.233 0.944
H18 -2.851 1.427 0.439 -2.250 2.240 3.372
H19 -0.240 1.474 0.592 -1.042 0.159 -2.313
H20 -0.694 2.536 -0.814 -0.255 0.153 0.135
H21 -0.251 0.998 -2.354 -0.552 0.086 -0.769
H22 4.392 -0.659 -1.051 -2.465 3.280 -0.445
H23 4.480 0.890 -2.187 -2.129 -0.449 2.158
H24 4.456 0.988 -0.499 1.431 2.601 3.811

**C/C(C#N)=C\S**

Energy above the relaxed shape: 0.156 eV

atom x y z Fx Fy Fz
C1 -0.449 -0.570 1.269 0.596 1.482 0.106
C2 -0.330 0.234 -0.026 -2.406 -0.032 2.132
C3 -1.417 1.131 -0.308 0.462 -0.266 0.350
N4 -2.287 1.872 -0.465 -0.507 0.348 -0.164
C5 0.628 0.188 -0.898 2.389 -1.430 -0.647
S6 1.993 -0.937 -0.713 0.024 0.655 -0.806
H7 -0.469 0.154 2.135 -0.099 -0.850 -0.848
H8 0.421 -1.207 1.381 -0.007 -0.131 0.081
H9 -1.348 -1.164 1.264 -0.269 -0.143 0.069
H10 0.598 0.773 -1.771 0.091 0.599 -0.898
H11 2.610 -0.555 -1.868 -0.275 -0.232 0.624

**COC(=O)C[C@H](Cc1ccccc1)C(=O)O**

Energy above the relaxed shape: 4.315 eV

atom x y z Fx Fy Fz
C1 4.186 1.419 1.505 1.603 -1.550 -0.043
O2 3.065 1.202 0.563 4.662 1.937 -1.114
C3 1.990 0.914 1.088 -5.511 -2.727 7.860
O4 1.807 0.750 2.414 1.022 0.862 -6.119
C5 0.841 0.710 0.106 -1.271 5.958 4.181
C6 -0.560 0.730 0.832 2.067 -6.671 -1.819
C7 -1.652 0.429 -0.135 -2.651 5.473 -3.505
C8 -1.548 -0.695 -1.025 0.261 -4.653 0.535
C9 -1.180 -0.729 -2.341 1.392 1.891 -1.606
C10 -0.987 -1.950 -3.072 0.131 1.906 -0.315
C11 -1.157 -3.157 -2.479 -1.879 0.520 3.975
C12 -1.649 -3.258 -1.064 1.219 3.387 -1.552
C13 -1.756 -2.017 -0.395 -1.104 0.360 0.055
C14 -0.841 1.893 1.490 2.342 5.346 2.635
O15 -0.292 2.962 1.395 1.269 1.343 -2.470
O16 -1.595 1.809 2.496 -3.865 -5.276 2.217
H17 3.986 2.176 2.295 -0.295 -0.483 -0.916
H18 4.272 0.372 2.050 0.372 2.305 -1.132
H19 5.131 1.746 0.847 -2.345 -1.047 1.474
H20 0.882 -0.130 -0.392 0.711 -3.957 -3.063
H21 0.888 1.688 -0.415 -0.168 -0.963 -0.767
H22 -0.607 -0.191 1.534 0.376 1.722 -0.552
H23 -1.749 1.426 -0.942 0.654 -2.248 1.966
H24 -2.692 0.570 0.254 0.942 -0.704 0.424
H25 -0.872 0.284 -2.863 -0.898 -2.102 0.987
H26 -0.702 -1.823 -4.137 -0.200 -0.460 0.882
H27 -1.163 -4.030 -3.002 0.441 -2.219 -1.550
H28 -1.892 -4.145 -0.508 0.097 -0.413 -0.387
H29 -2.213 -1.948 0.641 0.832 -0.424 -1.185
H30 -1.841 2.599 2.876 -0.207 2.891 0.906

**C#C[C@H]1N[C@H]1C(=O)O**

Energy above the relaxed shape: 2.531 eV

atom x y z Fx Fy Fz
C1 2.018 -0.613 -1.504 0.003 -0.018 -0.019
C2 1.024 -0.894 -0.886 -0.031 -0.024 0.008
C3 -0.160 -1.260 -0.153 0.236 -0.082 0.063
N4 -0.197 -1.156 1.310 -0.004 -0.122 -0.139
C5 -0.995 -0.218 0.530 0.731 0.627 0.333
C6 -0.523 1.189 0.468 5.765 2.626 2.135
O7 0.856 1.688 1.013 -8.227 -2.885 -3.256
O8 -1.431 1.990 -0.114 1.532 -0.543 0.845
H9 2.898 -0.357 -2.040 0.004 0.006 0.008
H10 -0.694 -2.116 -0.541 -0.051 0.048 0.004
H11 0.637 -0.655 1.612 0.019 0.086 0.016
H12 -2.065 -0.356 0.555 -0.045 0.131 -0.011
H13 -1.049 2.877 -0.125 0.070 0.149 0.014

**C=CC[C@H](CC#N)OC(C)=O**

Energy above the relaxed shape: 1.787 eV

atom x y z Fx Fy Fz
C1 -3.075 1.149 -1.387 4.338 0.289 2.545
C2 -1.753 1.018 -1.670 0.522 0.260 1.681
C3 -0.574 1.138 -0.654 -1.892 1.864 1.059
C4 0.226 -0.105 -0.412 -2.336 -1.951 -3.199
C5 -0.581 -1.289 0.053 -6.621 2.295 0.471
C6 -1.467 -0.862 1.294 3.139 -1.408 -2.554
N7 -1.970 -0.641 2.295 -1.170 0.554 1.546
O8 1.212 0.147 0.451 0.297 3.316 2.703
C9 2.193 -0.652 0.582 3.575 -3.701 -2.666
C10 3.288 -0.233 1.536 -1.649 -3.076 2.827
O11 2.315 -1.650 -0.170 -0.329 1.747 1.964
H12 -3.299 1.394 -0.348 -0.453 -0.164 -0.374
H13 -3.771 0.938 -2.082 -2.393 -0.304 -2.121
H14 -1.361 0.839 -2.633 -0.201 -0.418 -1.249
H15 0.127 1.945 -0.914 -0.165 -0.312 -0.432
H16 -0.995 1.522 0.320 0.294 -0.637 -0.693
H17 0.608 -0.464 -1.375 0.443 0.245 0.003
H18 -1.561 -1.472 -0.641 2.914 0.078 0.798
H19 -0.057 -2.155 0.270 0.947 -1.553 0.297
H20 2.787 -0.330 2.610 1.056 0.525 -1.991
H21 4.071 -1.050 1.548 -0.763 1.352 -0.352
H22 3.626 0.756 1.409 0.449 0.999 -0.261

**COOCC(=O)CCN**

Energy above the relaxed shape: 0.578 eV

atom x y z Fx Fy Fz
C1 -1.331 -0.220 3.226 2.154 -1.508 2.696
O2 -0.968 0.137 1.963 -0.818 0.791 -1.845
O3 0.458 0.139 1.870 0.302 0.195 0.631
C4 0.764 -0.928 1.031 0.781 0.500 -1.493
C5 0.390 -0.672 -0.446 -0.884 0.340 0.284
O6 0.207 -1.588 -1.214 0.329 -0.544 0.160
C7 0.163 0.744 -0.882 -0.434 0.312 0.053
C8 -0.091 0.861 -2.404 1.656 2.934 2.379
N9 1.118 0.439 -3.074 -0.526 3.582 -2.755
H10 -0.859 0.449 3.993 -0.521 -0.462 -0.609
H11 -2.386 -0.208 3.321 -0.984 0.266 -0.267
H12 -0.986 -1.282 3.461 -0.383 1.123 -0.201
H13 0.295 -1.834 1.333 -0.249 -0.826 0.378
H14 1.857 -1.006 1.056 -0.127 -0.149 0.167
H15 -0.624 1.195 -0.255 -0.093 -0.417 -0.334
H16 1.019 1.321 -0.572 0.610 0.276 -0.190
H17 -0.962 0.365 -2.634 -1.923 -1.366 -0.763
H18 -0.285 1.981 -2.575 0.436 -1.594 -0.068
H19 1.192 -0.519 -3.079 0.050 -2.560 -0.047
H20 0.998 0.764 -4.087 0.624 -0.894 1.823

**CC(=O)O/C=N/N**

Energy above the relaxed shape: 2.955 eV

atom x y z Fx Fy Fz
C1 2.325 1.012 0.525 0.293 3.480 3.021
C2 0.904 0.683 0.782 14.101 -3.152 -17.658
O3 0.391 0.857 1.668 -12.393 3.323 18.639
O4 0.548 0.119 -0.410 -3.631 -1.145 0.220
C5 -0.764 -0.309 -0.295 -4.493 0.248 0.794
N6 -1.310 -0.916 -1.248 0.570 -1.267 -2.105
N7 -2.685 -1.252 -1.299 1.307 -0.802 -1.265
H8 2.408 1.633 -0.318 0.096 0.990 -1.013
H9 3.035 0.308 0.431 1.653 -3.328 -0.718
H10 2.718 1.532 1.446 -0.580 0.082 -1.004
H11 -1.617 -0.017 0.551 3.206 -0.119 -1.230
H12 -2.795 -2.197 -1.753 0.647 1.625 0.323
H13 -3.028 -1.404 -0.397 -0.777 0.066 1.995

**O=C(O)C[C@H]1N[C@@H]1B(O)O**

Energy above the relaxed shape: 6.372 eV

atom x y z Fx Fy Fz
O1 1.234 -2.926 -1.331 -2.653 2.753 5.496
C2 0.763 -2.412 -0.179 6.971 -4.963 -5.304
O3 1.453 -2.663 0.955 1.669 -0.600 -0.417
C4 -0.367 -1.611 -0.052 -0.827 0.886 7.384
C5 -0.133 -0.208 0.260 4.325 0.453 5.032
N6 0.423 0.610 -0.725 12.561 -5.249 -9.747
C7 -0.709 0.946 -0.364 -11.775 3.944 2.109
B8 -0.730 2.454 0.319 -8.399 -8.383 -2.497
O9 0.380 2.891 0.340 3.975 7.860 3.928
O10 -2.036 2.724 0.606 1.452 6.056 3.080
H11 2.363 -3.126 0.770 -2.813 1.221 -0.103
H12 -0.889 -1.941 0.929 0.456 -0.117 -1.579
H13 -0.954 -1.779 -0.789 -4.035 -0.744 -5.006
H14 0.625 0.000 1.203 -2.598 -1.000 -1.672
H15 0.530 -0.110 -1.738 -0.392 2.959 3.371
H16 -1.546 0.617 -0.982 -0.450 0.513 0.093
H17 1.131 2.685 -0.077 3.784 -1.979 -2.350
H18 -1.919 3.713 1.108 -1.251 -3.610 -1.816